## Geometry (computed, gas phase, Å, at the energy minimum)

23
C6H11NO5
H 4.428 0.713 -0.352
H -1.220 1.033 0.360
O -3.108 1.102 -1.447
H 0.099 -1.730 1.206
N 0.260 0.149 -0.776
H -2.081 0.629 -3.423
H 3.449 1.900 0.553
H -0.300 0.139 2.280
C 3.547 0.858 0.263
H 0.498 -0.111 -1.715
H -1.640 -1.846 -0.542
O 1.097 0.942 1.191
H -2.736 -0.880 0.459
O 2.443 0.463 -0.559
H -1.400 -2.386 1.852
O -0.988 -0.510 2.477
O -1.433 0.382 -2.752
C -1.690 -1.052 0.208
C -2.003 0.648 -1.556
H 3.596 0.240 1.155
C -1.131 0.247 -0.388
C 1.249 0.553 0.048
C -0.936 -1.483 1.458

Structure: COC(=O)N[C@H](CCO)C(=O)O

26
C11H11NO3
C -1.779 0.386 -1.592
O -1.408 0.559 -2.719
C -1.655 1.061 2.709
H 0.413 -0.935 -2.202
H 2.181 0.324 1.487
H 4.569 -1.687 -1.463
C 3.508 -0.665 0.102
C -2.185 1.443 1.358
C -1.191 -0.282 -0.315
C 2.287 -0.164 0.528
H 2.575 -1.878 -2.916
H -0.724 0.508 2.590
C 1.265 -0.899 -1.539
O -2.440 2.580 1.037
H -1.159 -1.371 -0.363
O 0.000 0.242 0.196
C 3.617 -1.295 -1.134
H -2.368 0.406 3.212
H -3.073 -0.453 0.880
C 2.497 -1.407 -1.946
N -2.927 0.711 -0.918
H 4.375 -0.566 0.740
H -1.492 1.953 3.305
C 1.172 -0.290 -0.294
H -3.609 1.419 -1.137
C -2.449 0.299 0.393

Structure: CC(=O)[C@H]1NC(=O)[C@H]1Oc1ccccc1

27
C9H13NOS3
H -2.670 -0.016 -2.701
C -0.425 0.592 2.098
H -1.498 -0.894 -1.675
N 3.889 0.638 -1.637
C -3.080 -1.715 0.533
H 3.773 1.276 -2.408
H 1.384 1.384 -2.112
C 1.561 1.060 -1.094
S -3.497 -0.299 -0.528
H -3.575 -1.531 1.485
O -2.823 0.903 0.021
C 0.717 0.624 1.134
S -0.936 -1.097 2.583
C 0.512 1.036 -0.181
H -3.518 -2.597 0.060
H -0.155 1.034 3.060
H -1.296 1.101 1.695
H -0.481 1.340 -0.484
S -1.325 -2.031 0.829
C 2.843 0.672 -0.710
C 2.002 0.233 1.512
H 4.042 -0.054 0.919
C -2.545 -0.802 -1.961
H 2.181 -0.101 2.527
C 3.052 0.256 0.609
H -2.938 -1.743 -2.345
H 4.804 0.731 -1.227

Structure: C[S@](=O)CSSCc1ccc(N)cc1